Geometry and vibrations, calculated (gas phase, Å, at the energy minimum):

C=CC/C(=N/O)C(C)C, C7H13NO

22
C=CC/C(=N/O)C(C)C C7H13NO
H 0.291 0.527 -1.818
N 1.737 0.237 1.507
C -0.107 1.218 0.200
H -2.037 0.861 1.144
O 2.209 1.564 1.434
C -0.847 -2.501 -1.101
H 0.687 -1.879 1.619
C 0.467 1.412 -1.206
H -0.017 2.260 -1.691
H -1.847 -2.483 -0.686
C -1.616 1.008 0.149
H -1.876 0.147 -0.466
C 0.616 0.095 0.903
H -0.949 -1.331 1.245
H -0.717 -2.975 -2.063
H 3.019 1.509 1.945
H 0.101 2.122 0.772
C 0.087 -1.316 0.904
H -2.091 1.885 -0.289
H 1.172 -1.997 -0.888
C 0.181 -1.965 -0.447
H 1.537 1.602 -1.164

Harmonic vibrations (cm^-1): 70, 81, 100, 172, 216, 238, 273, 288, 298, 356, 371, 406, 422, 473, 580, 638, 677, 782, 908, 919, 935, 938, 939, 981, 995, 1027, 1083, 1123, 1151, 1200, 1236, 1295, 1318, 1328, 1346, 1359, 1398, 1408, 1422, 1457, 1476, 1499, 1502, 1514, 1522, 1685, 1699, 3037, 3038, 3050, 3071, 3101, 3112, 3113, 3120, 3132, 3141, 3154, 3235, 3848
Zero-point energy: 503.9 kJ/mol
Entropy at 298.15 K (vibrations below 60 cm^-1 counted as 60): 416.5 J/(mol K)
Rotational constants (GHz): 2.120, 1.186, 0.953

C=CC/C(=N\O)C(C)C, C7H13NO

22
C=CC/C(=N\O)C(C)C C7H13NO
H 1.899 -2.976 -1.328
H -1.451 -1.738 1.947
H -1.211 -0.000 2.154
H 1.255 2.777 0.123
C -1.322 -0.638 0.077
C 1.793 0.888 -0.644
H 2.212 2.784 -1.457
H 2.289 0.348 -1.440
H -2.788 0.877 -0.380
H -1.214 1.532 0.061
C 0.147 -0.906 -0.110
H 0.723 0.690 1.189
C 1.750 2.218 -0.661
C -1.713 0.728 -0.480
O 1.839 -2.140 -0.861
H -1.448 0.818 -1.532
N 0.440 -1.974 -0.750
H -2.785 -0.614 1.665
H 1.959 -0.545 0.923
C -1.711 -0.758 1.550
C 1.179 0.045 0.439
H -1.844 -1.414 -0.484

Harmonic vibrations (cm^-1): 60, 84, 97, 156, 217, 224, 246, 267, 292, 334, 370, 422, 433, 492, 589, 604, 661, 844, 894, 918, 932, 934, 957, 968, 977, 1029, 1055, 1134, 1136, 1194, 1234, 1283, 1317, 1330, 1342, 1353, 1403, 1413, 1423, 1457, 1477, 1492, 1499, 1511, 1517, 1688, 1704, 3034, 3038, 3051, 3064, 3105, 3108, 3115, 3120, 3123, 3141, 3180, 3234, 3850
Zero-point energy: 503.2 kJ/mol
Entropy at 298.15 K (vibrations below 60 cm^-1 counted as 60): 420.8 J/(mol K)
Rotational constants (GHz): 1.713, 1.386, 0.914

CC[C@]12O[C@]3(C(N)=O)C[C@@H](B(O)OC=O)C[C@]3(CO)[C@H]1[C@H]2CCO, C15H24BNO7

48
CC[C@]12O[C@]3(C(N)=O)C[C@@H](B(O)OC=O)C[C@]3(CO)[C@H]1[C@H]2CCO C15H24BNO7
H 0.528 1.594 2.732
H -0.491 -2.816 1.467
H 1.309 -1.918 -1.527
H 2.979 0.073 0.355
H -2.599 1.465 2.618
H -0.221 -1.670 -2.395
H -2.835 0.360 3.965
O -1.586 1.990 4.271
C -0.278 -1.032 -0.345
H 2.682 -0.443 3.363
O 2.417 0.808 -4.062
C -2.087 0.956 3.434
C -0.988 0.051 2.901
O 0.306 -0.251 -4.560
O -2.250 -2.174 -1.060
H -1.196 0.693 -2.485
H -1.277 1.592 5.086
H -2.073 2.418 0.669
C 0.472 -1.235 -1.674
N -1.293 -2.885 0.867
C 0.079 0.799 2.147
C 0.464 -0.238 -5.887
H -2.615 0.137 0.771
H -0.401 -0.683 -6.384
H 2.485 0.794 -5.028
H -2.863 0.267 -0.962
H 4.192 -0.534 2.454
C 0.091 1.136 0.652
C -1.375 -2.083 -0.217
C 1.038 0.129 1.214
H 1.704 0.542 -1.535
O 0.623 -1.150 0.767
B 1.261 0.265 -3.650
C -2.286 0.661 -0.130
C 2.525 0.275 1.328
C 3.112 -0.653 2.383
H 0.461 2.120 0.394
H -1.933 -3.653 0.938
C -0.401 0.954 -1.783
H 2.743 1.316 1.577
O 1.415 0.198 -6.482
H 2.901 -1.693 2.137
C 0.872 0.172 -2.138
H -0.277 2.036 -1.804
H -0.514 -0.455 3.750
O -2.594 2.044 -0.047
C -0.796 0.451 -0.381
H -1.434 -0.734 2.293

Harmonic vibrations (cm^-1): 22, 35, 38, 43, 56, 71, 86, 93, 101, 114, 130, 144, 147, 158, 170, 198, 204, 227, 236, 244, 256, 277, 302, 315, 321, 328, 343, 356, 377, 402, 409, 426, 468, 489, 499, 515, 561, 568, 614, 631, 648, 689, 695, 720, 758, 776, 780, 792, 808, 812, 813, 866, 894, 905, 917, 947, 959, 964, 981, 1002, 1023, 1042, 1050, 1058, 1063, 1065, 1079, 1084, 1088, 1100, 1110, 1111, 1124, 1130, 1149, 1167, 1177, 1180, 1217, 1227, 1238, 1243, 1255, 1271, 1285, 1288, 1302, 1314, 1330, 1345, 1352, 1358, 1371, 1378, 1384, 1400, 1406, 1413, 1416, 1421, 1424, 1460, 1478, 1482, 1488, 1496, 1501, 1506, 1518, 1519, 1524, 1596, 1756, 1762, 3007, 3027, 3034, 3039, 3041, 3042, 3054, 3060, 3078, 3093, 3103, 3108, 3114, 3115, 3118, 3125, 3135, 3146, 3162, 3596, 3700, 3740, 3813, 3843
Zero-point energy: 1049.8 kJ/mol
Entropy at 298.15 K (vibrations below 60 cm^-1 counted as 60): 698.7 J/(mol K)
Rotational constants (GHz): 0.384, 0.145, 0.137

O=C[C@H]1C[C@H](C(F)(F)F)CCC1=O, C8H9F3O2

22
O=C[C@H]1C[C@H](C(F)(F)F)CCC1=O C8H9F3O2
H -1.281 -0.889 -1.135
H 0.055 -1.982 -0.774
H 1.202 1.712 0.748
O 2.506 -1.157 -0.399
C 0.468 1.441 -1.207
H -0.044 2.868 0.273
C -0.789 0.917 0.915
C 2.123 -0.361 -1.220
C -0.376 -0.546 0.779
C -1.342 -1.445 1.512
H 0.515 -0.170 -2.558
F -0.990 -2.731 1.422
F -1.401 -1.142 2.815
C -0.286 -0.951 -0.691
H 0.593 -0.704 1.257
C 0.240 1.820 0.236
H 2.836 0.207 -1.842
C 0.660 -0.050 -1.482
F -2.590 -1.344 1.030
H -1.767 1.060 0.452
O 0.552 2.255 -2.097
H -0.882 1.192 1.964

Harmonic vibrations (cm^-1): 46, 62, 85, 96, 156, 176, 219, 246, 288, 320, 383, 418, 458, 466, 512, 562, 579, 663, 697, 732, 758, 816, 871, 905, 922, 953, 987, 1015, 1065, 1105, 1153, 1155, 1163, 1191, 1229, 1255, 1277, 1293, 1304, 1333, 1341, 1364, 1376, 1393, 1412, 1440, 1472, 1492, 1514, 1757, 1787, 2952, 3020, 3050, 3054, 3064, 3076, 3113, 3117, 3125
Zero-point energy: 435.6 kJ/mol
Entropy at 298.15 K (vibrations below 60 cm^-1 counted as 60): 453.7 J/(mol K)
Rotational constants (GHz): 1.324, 0.541, 0.458

COC(=O)c1ncc2nc(CN)nnc2c1N, C9H10N6O2

27
COC(=O)c1ncc2nc(CN)nnc2c1N C9H10N6O2
N -2.389 -4.617 0.827
H 1.030 5.151 -2.130
O 1.712 3.481 -0.269
C -0.521 -1.012 -0.135
H 1.350 1.195 2.518
C 0.567 1.445 -0.698
H -1.964 -3.879 2.730
C -1.479 -3.992 1.761
N -1.066 -2.221 0.128
N 1.315 1.632 1.615
C -0.926 -2.645 1.363
N -0.066 0.743 -1.675
O 0.952 3.086 -2.338
N 0.239 -0.820 2.131
C 1.132 2.760 -1.062
H -1.091 -0.955 -2.226
H 1.287 4.467 -3.760
N -0.283 -1.982 2.376
H 1.714 2.536 1.423
C 0.704 0.980 0.616
H -3.228 -4.060 0.739
C 1.501 4.357 -2.704
C 0.131 -0.309 0.882
C -0.591 -0.426 -1.425
H -0.626 -4.652 1.933
H 2.572 4.373 -2.523
H -1.975 -4.636 -0.095

Harmonic vibrations (cm^-1): 29, 42, 67, 96, 119, 134, 166, 181, 187, 225, 263, 268, 314, 336, 361, 367, 405, 434, 460, 499, 530, 548, 616, 627, 636, 690, 708, 731, 771, 796, 841, 845, 888, 908, 911, 916, 994, 1016, 1075, 1140, 1148, 1185, 1189, 1193, 1220, 1255, 1274, 1307, 1326, 1383, 1386, 1401, 1429, 1462, 1473, 1480, 1498, 1500, 1507, 1562, 1584, 1616, 1648, 1680, 1733, 3049, 3066, 3102, 3148, 3183, 3186, 3510, 3552, 3588, 3707
Zero-point energy: 536.4 kJ/mol
Entropy at 298.15 K (vibrations below 60 cm^-1 counted as 60): 516.4 J/(mol K)
Rotational constants (GHz): 1.436, 0.234, 0.202

O=CC1=C[C@H]2CC[C@@H]1C2, C8H10O

19
O=CC1=C[C@H]2CC[C@@H]1C2 C8H10O
C 1.021 2.402 0.160
C 0.398 -1.650 0.086
H 1.382 0.558 -1.986
C 0.331 1.166 -0.186
C -1.477 -0.289 -0.444
H -0.350 -1.456 -2.015
H 1.754 2.754 -0.588
O 0.832 3.024 1.185
H 0.952 -0.414 1.839
H -2.141 -1.061 -0.055
C -0.693 0.443 0.657
H -0.581 -1.265 2.008
C -0.217 -0.867 -1.112
H 1.466 -1.814 -0.042
C 0.066 -0.747 1.302
C 0.615 0.383 -1.244
H -0.084 -2.623 0.174
H -1.246 1.065 1.353
H -2.027 0.389 -1.094

Harmonic vibrations (cm^-1): 87, 170, 223, 258, 418, 457, 497, 539, 697, 720, 795, 825, 845, 862, 888, 898, 937, 958, 971, 980, 1016, 1045, 1059, 1137, 1146, 1172, 1197, 1238, 1243, 1270, 1287, 1312, 1319, 1338, 1388, 1408, 1495, 1496, 1519, 1633, 1732, 2930, 3058, 3062, 3072, 3110, 3121, 3127, 3131, 3146, 3198
Zero-point energy: 427.2 kJ/mol
Entropy at 298.15 K (vibrations below 60 cm^-1 counted as 60): 352.5 J/(mol K)
Rotational constants (GHz): 3.370, 1.334, 1.230